# Calculated bond dissociation enthalpy by substituent (isolated molecules, 298.15 K, ±1.8 kJ/mol)

substituent: molecule; product; bond dissociation enthalpy (kJ/mol)
fluoro: FCCC(Br)Br; F[CH]CC(Br)Br + [H]; 417.8
allyl: C=CCCCC(Br)Br; C=CC[CH]CC(Br)Br + [H]; 415.4
carboxymethyl: O=C(O)CCCC(Br)Br; O=C(O)C[CH]CC(Br)Br + [H]; 415.6
ethynyl: C#CCCC(Br)Br; C#C[CH]CC(Br)Br + [H]; 376.2
trifluoromethoxy: FC(F)(F)OCCC(Br)Br; FC(F)(F)O[CH]CC(Br)Br + [H]; 414.6
4-aminophenyl: Nc1ccc(CCC(Br)Br)cc1; Nc1ccc([CH]CC(Br)Br)cc1 + [H]; 367.6
H: CCC(Br)Br; [CH2]CC(Br)Br + [H]; 427.1
bromo: BrCCC(Br)Br; Br[CH]CC(Br)Br + [H]; 414.0